## Bond dissociation enthalpies (computed, isolated molecules, 298.15 K, ±2 kJ/mol)

### CCc1cccc(CCC2CC2)c1

| bond | radicals formed | bond dissociation enthalpy (kJ/mol) |
| --- | --- | --- |
| C-H | CCc1[c]ccc(CCC2CC2)c1 + [H] (hydrogen atom) | 471.7 |
| C-H | CCc1cc[c]c(CCC2CC2)c1 + [H] (hydrogen atom) | 471.4 |
| C-H | CCc1[c]c(CCC2CC2)ccc1 + [H] (hydrogen atom) | 470.1 |
| C-H | CCc1c[c]cc(CCC2CC2)c1 + [H] (hydrogen atom) | 469.7 |
| C-H | CCc1cccc(CCC2[CH]C2)c1 + [H] (hydrogen atom) | 455.2 |
| C-H | CCc1cccc(CC[C]2CC2)c1 + [H] (hydrogen atom) | 443.9 |
| C-C | CCc1c[c]ccc1 + [CH2]CC1CC1 | 431.0 |
| C-C | [CH2]C (ethyl radical) + [c]1cccc(CCC2CC2)c1 | 426.9 |
| C-H | [CH2]Cc1cccc(CCC2CC2)c1 + [H] (hydrogen atom) | 425.8 |
| C-C | [CH2]Cc1cccc(CC)c1 + [CH]1CC1 | 415.0 |
| C-H | CCc1cccc(C[CH]C2CC2)c1 + [H] (hydrogen atom) | 408.3 |
| C-H | CCc1cccc([CH]CC2CC2)c1 + [H] (hydrogen atom) | 371.2 |
| C-H | C[CH]c1cccc(CCC2CC2)c1 + [H] (hydrogen atom) | 366.0 |
| C-C | [CH3] (methyl radical) + [CH2]c1cccc(CCC2CC2)c1 | 324.3 |
| C-C | [CH2]c1cccc(CC)c1 + [CH2]C1CC1 | 313.4 |

### CCc1cccc(CCCN)c1

| bond | radicals formed | bond dissociation enthalpy (kJ/mol) |
| --- | --- | --- |
| C-H | CCc1[c]ccc(CCCN)c1 + [H] (hydrogen atom) | 471.4 |
| C-H | CCc1cc[c]c(CCCN)c1 + [H] (hydrogen atom) | 471.1 |
| C-H | CCc1[c]c(CCCN)ccc1 + [H] (hydrogen atom) | 469.9 |
| C-H | CCc1c[c]cc(CCCN)c1 + [H] (hydrogen atom) | 469.4 |
| C-C | CCc1c[c]ccc1 + [CH2]CCN | 431.9 |
| C-C | [CH2]C (ethyl radical) + NCCCc1c[c]ccc1 | 426.3 |
| C-H | [CH2]Cc1cccc(CCCN)c1 + [H] (hydrogen atom) | 426.0 |
| N-H | CCc1cccc(CCC[NH])c1 + [H] (hydrogen atom) | 418.2 |
| C-H | CCc1cccc(C[CH]CN)c1 + [H] (hydrogen atom) | 415.9 |
| C-H | CCc1cccc(CC[CH]N)c1 + [H] (hydrogen atom) | 386.1 |
| C-H | CCc1cccc([CH]CCN)c1 + [H] (hydrogen atom) | 370.3 |
| C-H | C[CH]c1cccc(CCCN)c1 + [H] (hydrogen atom) | 369.6 |
| C-N | [CH2]CCc1cccc(CC)c1 + [NH2] (amino radical) | 360.3 |
| C-C | [CH2]Cc1cccc(CC)c1 + [CH2]N | 347.7 |
| C-C | [CH2]c1cccc(CC)c1 + [CH2]CN | 326.7 |
| C-C | [CH3] (methyl radical) + [CH2]c1cccc(CCCN)c1 | 324.1 |

### CCc1cccc(CCCc2ccccc2)c1

| bond | radicals formed | bond dissociation enthalpy (kJ/mol) |
| --- | --- | --- |
| C-H | CCc1cccc(CCCc2cc[c]cc2)c1 + [H] (hydrogen atom) | 472.1 |
| C-H | CCc1[c]ccc(CCCc2ccccc2)c1 + [H] (hydrogen atom) | 471.7 |
| C-H | CCc1cccc(CCCc2[c]cccc2)c1 + [H] (hydrogen atom) | 470.6 |
| C-H | CCc1[c]c(CCCc2ccccc2)ccc1 + [H] (hydrogen atom) | 470.2 |
| C-H | CCc1cc[c]c(CCCc2ccccc2)c1 + [H] (hydrogen atom) | 470.1 |
| C-H | CCc1cccc(CCCc2c[c]ccc2)c1 + [H] (hydrogen atom) | 470.1 |
| C-H | CCc1c[c]cc(CCCc2ccccc2)c1 + [H] (hydrogen atom) | 469.5 |
| C-C | [CH2]CCc1cccc(CC)c1 + [c]1ccccc1 (phenyl radical) | 434.8 |
| C-C | CCc1c[c]ccc1 + [CH2]CCc1ccccc1 | 434.6 |
| C-C | [CH2]C (ethyl radical) + [c]1cccc(CCCc2ccccc2)c1 | 428.4 |
| C-H | [CH2]Cc1cccc(CCCc2ccccc2)c1 + [H] (hydrogen atom) | 426.9 |
| C-H | CCc1cccc(C[CH]Cc2ccccc2)c1 + [H] (hydrogen atom) | 414.8 |
| C-H | CCc1cccc(CC[CH]c2ccccc2)c1 + [H] (hydrogen atom) | 372.7 |
| C-H | CCc1cccc([CH]CCc2ccccc2)c1 + [H] (hydrogen atom) | 371.2 |
| C-H | C[CH]c1cccc(CCCc2ccccc2)c1 + [H] (hydrogen atom) | 365.0 |
| C-C | [CH2]c1cccc(CC)c1 + [CH2]Cc1ccccc1 | 330.5 |
| C-C | [CH2]Cc1cccc(CC)c1 + [CH2]c1ccccc1 (benzyl radical) | 330.4 |
| C-C | [CH3] (methyl radical) + [CH2]c1cccc(CCCc2ccccc2)c1 | 324.9 |

### CCc1cccc(CCCl)c1

| bond | radicals formed | bond dissociation enthalpy (kJ/mol) |
| --- | --- | --- |
| C-H | CCc1cc[c]c(CCCl)c1 + [H] (hydrogen atom) | 472.6 |
| C-H | CCc1[c]ccc(CCCl)c1 + [H] (hydrogen atom) | 472.2 |
| C-H | CCc1c[c]cc(CCCl)c1 + [H] (hydrogen atom) | 470.8 |
| C-H | CCc1[c]c(CCCl)ccc1 + [H] (hydrogen atom) | 470.8 |
| C-C | CCc1c[c]ccc1 + [CH2]CCl | 429.4 |
| C-C | [CH2]C (ethyl radical) + ClCCc1c[c]ccc1 | 428.0 |
| C-H | [CH2]Cc1cccc(CCCl)c1 + [H] (hydrogen atom) | 425.7 |
| C-H | CCc1cccc(C[CH]Cl)c1 + [H] (hydrogen atom) | 410.6 |
| C-H | CCc1cccc([CH]CCl)c1 + [H] (hydrogen atom) | 369.2 |
| C-H | C[CH]c1cccc(CCCl)c1 + [H] (hydrogen atom) | 366.0 |
| C-Cl | [CH2]Cc1cccc(CC)c1 + [Cl] (chlorine atom) | 358.0 |
| C-C | [CH3] (methyl radical) + [CH2]c1cccc(CCCl)c1 | 324.7 |
| C-C | [CH2]c1cccc(CC)c1 + [CH2]Cl | 321.6 |

### CCc1cccc(CCF)c1

| bond | radicals formed | bond dissociation enthalpy (kJ/mol) |
| --- | --- | --- |
| C-F | [CH2]Cc1cccc(CC)c1 + [F] (fluorine atom) | 475.2 |
| C-H | CCc1cc[c]c(CCF)c1 + [H] (hydrogen atom) | 472.6 |
| C-H | CCc1[c]ccc(CCF)c1 + [H] (hydrogen atom) | 472.2 |
| C-H | CCc1c[c]cc(CCF)c1 + [H] (hydrogen atom) | 470.9 |
| C-H | CCc1[c]c(CCF)ccc1 + [H] (hydrogen atom) | 470.7 |
| C-C | CCc1c[c]ccc1 + [CH2]CF | 433.5 |
| C-C | [CH2]C (ethyl radical) + FCCc1c[c]ccc1 | 427.9 |
| C-H | [CH2]Cc1cccc(CCF)c1 + [H] (hydrogen atom) | 426.2 |
| C-H | CCc1cccc(C[CH]F)c1 + [H] (hydrogen atom) | 417.8 |
| C-H | CCc1cccc([CH]CF)c1 + [H] (hydrogen atom) | 375.6 |
| C-H | C[CH]c1cccc(CCF)c1 + [H] (hydrogen atom) | 366.1 |
| C-C | [CH2]c1cccc(CC)c1 + [CH2]F | 334.9 |
| C-C | [CH3] (methyl radical) + [CH2]c1cccc(CCF)c1 | 324.7 |

### CCc1cccc(CCOC(C)=O)c1

| bond | radicals formed | bond dissociation enthalpy (kJ/mol) |
| --- | --- | --- |
| C-H | CCc1cc[c]c(CCOC(C)=O)c1 + [H] (hydrogen atom) | 472.2 |
| C-H | CCc1[c]ccc(CCOC(C)=O)c1 + [H] (hydrogen atom) | 471.8 |
| C-H | CCc1[c]c(CCOC(C)=O)ccc1 + [H] (hydrogen atom) | 470.6 |
| C-H | CCc1c[c]cc(CCOC(C)=O)c1 + [H] (hydrogen atom) | 470.4 |
| C-C | CCc1c[c]ccc1 + [CH2]COC(C)=O | 435.3 |
| C-C | [CH2]C (ethyl radical) + CC(=O)OCCc1c[c]ccc1 | 427.6 |
| C-H | [CH2]Cc1cccc(CCOC(C)=O)c1 + [H] (hydrogen atom) | 425.8 |
| C-O | CCc1cccc(CC[O])c1 + C[C]=O (acetyl radical) | 418.8 |
| C-H | CCc1cccc(C[CH]OC(C)=O)c1 + [H] (hydrogen atom) | 412.5 |
| C-H | [CH2]C(=O)OCCc1cccc(CC)c1 + [H] (hydrogen atom) | 412.0 |
| C-C | CCc1cccc(CCO[C]=O)c1 + [CH3] (methyl radical) | 394.1 |
| C-O | [CH2]Cc1cccc(CC)c1 + CC([O])=O | 376.5 |
| C-H | CCc1cccc([CH]COC(C)=O)c1 + [H] (hydrogen atom) | 374.8 |
| C-H | C[CH]c1cccc(CCOC(C)=O)c1 + [H] (hydrogen atom) | 367.8 |
| C-C | [CH2]c1cccc(CC)c1 + [CH2]OC(C)=O | 325.9 |
| C-C | [CH3] (methyl radical) + [CH2]c1cccc(CCOC(C)=O)c1 | 324.8 |